**Conformers (calculated, isolated molecules, atoms numbered as in the SMILES, hydrogens last, ±0.4 kJ/mol)**

CN(c1nccnn1)[C@@H]1CCC[C@@H]2CCS[C@@H]2C1

conformer: shape, relative energy (kJ/mol)
- 1: C1-N2-C3-N4 13°; C1-N2-C9-C10 70°, 0.00
- 2: C1-N2-C3-N4 -170°; C1-N2-C9-C10 69°, 0.75
- 3: C1-N2-C3-N4 -13°; C1-N2-C9-C10 59°, 2.31
- 4: C1-N2-C3-N4 168°; C1-N2-C9-C10 54°, 3.18
- 5: C1-N2-C3-N4 11°; C1-N2-C9-C10 73°, 4.99

CN(c1nccnn1)[C@@H]1CCC[C@@H]2CCS[C@H]2C1

- 1: C1-N2-C3-N4 -11°; C1-N2-C9-C10 56°, 0.00
- 2: C1-N2-C3-N4 171°; C1-N2-C9-C10 56°, 0.49
- 3: C1-N2-C3-N4 11°; C1-N2-C9-C10 75°, 0.98
- 4: C1-N2-C3-N4 174°; C1-N2-C9-C10 -95°, 5.06

CN(c1nccnn1)[C@@H]1CCC[C@H]2CCS[C@H]2C1

- 1: C1-N2-C3-N4 -170°; C1-N2-C9-C10 73°, 0.00
- 2: C1-N2-C3-N4 13°; C1-N2-C9-C10 74°, 0.69
- 3: C1-N2-C3-N4 13°; C1-N2-C9-C10 72°, 1.26
- 4: C1-N2-C3-N4 -169°; C1-N2-C9-C10 70°, 1.78
- 5: C1-N2-C3-N4 -177°; C1-N2-C9-C10 -116°, 3.40

C#C[C@H]1C=C[C@@H](CC(C)=O)C=C1

- 1: C5-C6-C7-C8 -67°; C6-C7-C8-C9 167°, 0.00
- 2: C5-C6-C7-C8 -170°; C6-C7-C8-C9 -167°, 0.04
- 3: C5-C6-C7-C8 47°; C6-C7-C8-C9 64°, 6.40